Bonds broken and formed, computed (gas phase, 298.15 K, bond dissociation enthalpies in kJ/mol, ±2 kJ/mol)

C#CCC1CC(=O)N1 + CCl → CCC1CC(=O)N1 + C#CCl
Broken: C-C in C#CCC1CC(=O)N1 523, C-Cl in CCl 350
Formed: C-C in CCC1CC(=O)N1 375, C-Cl in C#CCl 459
ΔH = 873 - 834 = 39 kJ/mol